# Calculated conformers (isolated molecules, atoms numbered as in the SMILES, hydrogens last, from a machine-learned potential, ±0.004 eV)

## CC(=O)ON1CC[C@@H](N)C1

conformer: shape, ΔE (eV)
1: C1-C2-O4-N5 178°; C2-O4-N5-C6 -165°; C7-C8-N9-H19 65°, 0.000
2: C1-C2-O4-N5 -173°; C2-O4-N5-C6 -83°; C7-C8-N9-H19 -60°, 0.017
3: C1-C2-O4-N5 177°; C2-O4-N5-C6 83°; C7-C8-N9-H19 -65°, 0.046
4: C1-C2-O4-N5 -177°; C2-O4-N5-C6 165°; C7-C8-N9-H19 66°, 0.046
5: C1-C2-O4-N5 0°; C2-O4-N5-C6 -121°; C7-C8-N9-H19 63°, 0.084

## COC/C=C/C=N/c1ccccc1

1: C1-O2-C3-C4 -72°; O2-C3-C4-C5 124°; C4-C5-C6-N7 -180°; C6-N7-C8-C9 43°, 0.000
2: C1-O2-C3-C4 -178°; O2-C3-C4-C5 -131°; C4-C5-C6-N7 178°; C6-N7-C8-C9 138°, 0.007
3: C1-O2-C3-C4 180°; O2-C3-C4-C5 0°; C4-C5-C6-N7 179°; C6-N7-C8-C9 93°, 0.051
4: C1-O2-C3-C4 80°; O2-C3-C4-C5 123°; C4-C5-C6-N7 -179°; C6-N7-C8-C9 44°, 0.065
5: C1-O2-C3-C4 180°; O2-C3-C4-C5 0°; C4-C5-C6-N7 -2°; C6-N7-C8-C9 93°, 0.144

## COC/C=C/C=N\c1ccccc1

1: C1-O2-C3-C4 180°; O2-C3-C4-C5 0°; C4-C5-C6-N7 -180°; C6-N7-C8-C9 92°, 0.000
2: C1-O2-C3-C4 71°; O2-C3-C4-C5 -123°; C4-C5-C6-N7 -179°; C6-N7-C8-C9 94°, 0.016
3: C1-O2-C3-C4 81°; O2-C3-C4-C5 9°; C4-C5-C6-N7 179°; C6-N7-C8-C9 103°, 0.018
4: C1-O2-C3-C4 177°; O2-C3-C4-C5 130°; C4-C5-C6-N7 180°; C6-N7-C8-C9 96°, 0.023
5: C1-O2-C3-C4 -80°; O2-C3-C4-C5 -127°; C4-C5-C6-N7 178°; C6-N7-C8-C9 -100°, 0.080

## COC/C=C\C=N\c1ccccc1

1: C1-O2-C3-C4 177°; O2-C3-C4-C5 142°; C4-C5-C6-N7 178°; C6-N7-C8-C9 139°, 0.000
2: C1-O2-C3-C4 -179°; O2-C3-C4-C5 0°; C4-C5-C6-N7 178°; C6-N7-C8-C9 41°, 0.002
3: C1-O2-C3-C4 180°; O2-C3-C4-C5 174°; C4-C5-C6-N7 6°; C6-N7-C8-C9 44°, 0.003
4: C1-O2-C3-C4 72°; O2-C3-C4-C5 23°; C4-C5-C6-N7 -179°; C6-N7-C8-C9 39°, 0.012

## CO[C@@H]1CCN[C@@]1(Cc1cc(C)cc(O)c1)NO

1: C1-O2-C3-C4 -82°; N6-C7-C8-C9 175°; C7-C8-C9-C10 91°; C13-C14-O15-H35 -180°; N6-C7-N17-O18 -66°, 0.000
2: C1-O2-C3-C4 -81°; N6-C7-C8-C9 53°; C7-C8-C9-C10 -99°; C13-C14-O15-H35 -179°; N6-C7-N17-O18 -167°, 0.022
3: C1-O2-C3-C4 -88°; N6-C7-C8-C9 -177°; C7-C8-C9-C10 102°; C13-C14-O15-H35 -179°; N6-C7-N17-O18 -52°; hydrogen bond O18-H···N6 2.06 Å, 0.042
4: C1-O2-C3-C4 -81°; N6-C7-C8-C9 -29°; C7-C8-C9-C10 92°; C13-C14-O15-H35 1°; N6-C7-N17-O18 49°; hydrogen bond O18-H···N6 2.07 Å, 0.113
5: C1-O2-C3-C4 -102°; N6-C7-C8-C9 -166°; C7-C8-C9-C10 -47°; C13-C14-O15-H35 -1°; N6-C7-N17-O18 45°; hydrogen bond O18-H···N6 2.06 Å, 0.147

## CO[C@@H]1CCN[C@]1(Cc1cc(C)cc(O)c1)NO

1: C1-O2-C3-C4 -70°; N6-C7-C8-C9 -55°; C7-C8-C9-C10 98°; C13-C14-O15-H35 -177°; N6-C7-N17-O18 -175°; hydrogen bond O18-H···O2 1.97 Å, 0.000
2: C1-O2-C3-C4 -69°; N6-C7-C8-C9 54°; C7-C8-C9-C10 91°; C13-C14-O15-H35 179°; N6-C7-N17-O18 74°, 0.016
3: C1-O2-C3-C4 -67°; N6-C7-C8-C9 -53°; C7-C8-C9-C10 -79°; C13-C14-O15-H35 -179°; N6-C7-N17-O18 165°; hydrogen bond O18-H···O2 2.14 Å, 0.038
4: C1-O2-C3-C4 -80°; N6-C7-C8-C9 174°; C7-C8-C9-C10 80°; C13-C14-O15-H35 1°; N6-C7-N17-O18 76°, 0.044
5: C1-O2-C3-C4 -168°; N6-C7-C8-C9 55°; C7-C8-C9-C10 92°; C13-C14-O15-H35 180°; N6-C7-N17-O18 -45°; hydrogen bond O18-H···N6 2.06 Å, 0.145